**Calculated effects of one substituent (isolated molecules, 298.15 K, machine-learned potential, ±0.5 kcal/mol)**

**Bond dissociation enthalpy**

substituent: molecule | product | bond dissociation enthalpy (kcal/mol)
cyclopropyl: NC(=O)c1cccc(C(=O)CC2CC2)c1 | NC(=O)c1[c]ccc(C(=O)CC2CC2)c1 + [H] | 111.1
methylthio: CSCC(=O)c1cccc(C(N)=O)c1 | CSCC(=O)c1cc[c]c(C(N)=O)c1 + [H] | 111.4
bromo: NC(=O)c1cccc(C(=O)CBr)c1 | NC(=O)c1[c]ccc(C(=O)CBr)c1 + [H] | 111.4
nitro: NC(=O)c1cccc(C(=O)C[N+](=O)[O-])c1 | NC(=O)c1[c]ccc(C(=O)C[N+](=O)[O-])c1 + [H] | 111.6
methoxy: COCC(=O)c1cccc(C(N)=O)c1 | COCC(=O)c1cc[c]c(C(N)=O)c1 + [H] | 111.7
cyano: N#CCC(=O)c1cccc(C(N)=O)c1 | N#CCC(=O)c1cc[c]c(C(N)=O)c1 + [H] | 112.3
formyl: NC(=O)c1cccc(C(=O)CC=O)c1 | NC(=O)c1[c]ccc(C(=O)CC=O)c1 + [H] | 112.4
carbamoyl: NC(=O)CC(=O)c1cccc(C(N)=O)c1 | NC(=O)CC(=O)c1cc[c]c(C(N)=O)c1 + [H] | 113.4

**Deprotonation enthalpy**

substituent: molecule | product | deprotonation enthalpy (kcal/mol)
acetyl: C=C(C)NC(C(C)=O)C(=O)O | C=C(C)N[C-](C(C)=O)C(=O)O | 329.0
2-oxopropyl: C=C(C)NC(CC(C)=O)C(=O)O | C=C(C)N[C-](CC(C)=O)C(=O)O | 354.5
chloro: C=C(C)NC(Cl)C(=O)O | C=C(C)N[C-](Cl)C(=O)O | 357.4
allyl: C=CCC(NC(=C)C)C(=O)O | C=CC[C-](NC(=C)C)C(=O)O | 361.0
H: C=C(C)NCC(=O)O | C=C(C)N[CH-]C(=O)O | 363.6
tert-butyl: C=C(C)NC(C(=O)O)C(C)(C)C | C=C(C)N[C-](C(=O)O)C(C)(C)C | 363.7